Bonds broken and formed (calculated, isolated molecules, 298.15 K, bond dissociation enthalpies in kcal/mol, from a machine-learned potential, ±0.5 kcal/mol):

C#CCC(C=C)S(C)=O + ClCl (chlorine) -> Cl (hydrogen chloride) + C#CCC(Cl)(C=C)S(C)=O; broken H-C in C#CCC(C=C)S(C)=O 85.0, Cl-Cl in ClCl (chlorine) 57.8; formed H-Cl in Cl (hydrogen chloride) 103.0, C-Cl in C#CCC(Cl)(C=C)S(C)=O 68.5; ΔH 142.8 - 171.5 = -28.7 kcal/mol

C=CC(Br)S(C)=O + CCl (chloromethane) -> C=CC (propene) + CS(=O)C(Cl)Br; broken C-C in C=CC(Br)S(C)=O 99.6, C-Cl in CCl (chloromethane) 83.6; formed C-C in C=CC (propene) 101.1, C-Cl in CS(=O)C(Cl)Br 77.4; ΔH 183.2 - 178.5 = 4.7 kcal/mol